# Computed bond dissociation enthalpies (isolated molecules, 298.15 K, some bonds left out, ±1.9 kJ/mol)

## CCC(=O)OCC#N

| bond | radicals formed | bond dissociation enthalpy (kJ/mol) |
| --- | --- | --- |
| C-C | methyl radical, [CH3] + [CH2]C(=O)OCC#N | 363 |
| C-C | ethyl radical, [CH2]C + N#CCO[C]=O | 401 |
| C-O | CC[C]=O + N#CC[O] | 420 |
| C-O | CCC([O])=O + [CH2]C#N | 321 |
| C-C | [CH2]OC(=O)CC + [C]#N | 478 |
| C-H | [CH2]CC(=O)OCC#N + hydrogen atom, [H] | 427 |
| C-H | C[CH]C(=O)OCC#N + hydrogen atom, [H] | 391 |
| C-H | CCC(=O)O[CH]C#N + hydrogen atom, [H] | 378 |

## CCC1CC=CCC1

| bond | radicals formed | bond dissociation enthalpy (kJ/mol) |
| --- | --- | --- |
| C-C | methyl radical, [CH3] + [CH2]C1CC=CCC1 | 373 |
| C-C | ethyl radical, [CH2]C + [CH]1CC=CCC1 | 367 |
| C-H | [CH2]CC1CC=CCC1 + hydrogen atom, [H] | 424 |
| C-H | C[CH]C1CC=CCC1 + hydrogen atom, [H] | 413 |
| C-H | CC[C]1CC=CCC1 + hydrogen atom, [H] | 407 |
| C-H | CCC1[CH]C=CCC1 + hydrogen atom, [H] | 353 |
| C-H | CCC1C[C]=CCC1 + hydrogen atom, [H] | 457 |
| C-H | CCC1CC=[C]CC1 + hydrogen atom, [H] | 458 |
| C-H | CCC1C[CH]C=CC1 + hydrogen atom, [H] | 351 |
| C-H | CCC1[CH]CC=CC1 + hydrogen atom, [H] | 414 |

## [C-]#[N+]CN(C)C

| bond | radicals formed | bond dissociation enthalpy (kJ/mol) |
| --- | --- | --- |
| C-N | [C-]#[N+][CH2] + C[N]C | 323 |
| C-N | [C-]#[N+]C[N]C + methyl radical, [CH3] | 346 |
| C-H | [C-]#[N+][CH]N(C)C + hydrogen atom, [H] | 371 |
| C-H | [C-]#[N+]CN([CH2])C + hydrogen atom, [H] | 397 |

## N#CCCOC(F)(F)F

| bond | radicals formed | bond dissociation enthalpy (kJ/mol) |
| --- | --- | --- |
| C-C | [C]#N + [CH2]COC(F)(F)F | 500 |
| C-C | [CH2]C#N + [CH2]OC(F)(F)F | 344 |
| C-O | [CH2]CC#N + [O]C(F)(F)F | 410 |
| C-O | N#CCC[O] + F[C](F)F | 434 |
| C-F | N#CCCO[C](F)F + fluorine atom, [F] | 536 |
| C-H | N#C[CH]COC(F)(F)F + hydrogen atom, [H] | 397 |
| C-H | N#CC[CH]OC(F)(F)F + hydrogen atom, [H] | 419 |

## SC12CCC1COCN2

| bond | radicals formed | bond dissociation enthalpy (kJ/mol) |
| --- | --- | --- |
| C-S | sulfanyl radical, [SH] + C1N[C]2CCC2CO1 | 308 |
| S-H | [S]C12CCC1COCN2 + hydrogen atom, [H] | 363 |
| C-H | SC12[CH]CC1COCN2 + hydrogen atom, [H] | 417 |
| C-H | SC12C[CH]C1COCN2 + hydrogen atom, [H] | 420 |
| C-H | SC12CC[C]1COCN2 + hydrogen atom, [H] | 421 |
| C-H | SC12CCC1[CH]OCN2 + hydrogen atom, [H] | 398 |
| C-H | SC12CCC1CO[CH]N2 + hydrogen atom, [H] | 387 |
| N-H | SC12CCC1COC[N]2 + hydrogen atom, [H] | 401 |

## COCNCO

| bond | radicals formed | bond dissociation enthalpy (kJ/mol) |
| --- | --- | --- |
| C-O | methyl radical, [CH3] + [O]CNCO | 354 |
| C-O | methoxy radical, C[O] + [CH2]NCO | 353 |
| C-N | [CH2]OC + [NH]CO | 365 |
| C-N | COC[NH] + [CH2]O | 370 |
| C-O | [CH2]NCOC + hydroxyl radical, [OH] | 398 |
| C-H | [CH2]OCNCO + hydrogen atom, [H] | 414 |
| C-H | CO[CH]NCO + hydrogen atom, [H] | 400 |
| N-H | COC[N]CO + hydrogen atom, [H] | 423 |
| C-H | COCN[CH]O + hydrogen atom, [H] | 408 |
| O-H | COCNC[O] + hydrogen atom, [H] | 450 |

## [O-][O+]=CCCl

| bond | radicals formed | bond dissociation enthalpy (kJ/mol) |
| --- | --- | --- |
| C-Cl | [CH2]C=[O+][O-] + chlorine atom, [Cl] | 198 |
| C-H | [O-][O+]=C[CH]Cl + hydrogen atom, [H] | 281 |

## C=C(C)C(C=O)CN

| bond | radicals formed | bond dissociation enthalpy (kJ/mol) |
| --- | --- | --- |
| C-C | C=[C]C(C=O)CN + methyl radical, [CH3] | 415 |
| C-C | C=[C]C + NC[CH]C=O | 372 |
| C-C | C=C(C)[CH]CN + formyl radical, [CH]=O | 296 |
| C-C | C=C(C)[CH]C=O + [CH2]N | 267 |
| C-N | [CH2]C(C=O)C(=C)C + amino radical, [NH2] | 360 |
| C-H | [CH]=C(C)C(C=O)CN + hydrogen atom, [H] | 467 |
| C-H | [CH2]C(=C)C(C=O)CN + hydrogen atom, [H] | 366 |
| C-H | C=C(C)[C](C=O)CN + hydrogen atom, [H] | 342 |
| C-H | C=C(C)C([C]=O)CN + hydrogen atom, [H] | 374 |
| C-H | C=C(C)C([CH]N)C=O + hydrogen atom, [H] | 385 |
| N-H | C=C(C)C(C=O)C[NH] + hydrogen atom, [H] | 421 |